**Calculated enthalpies of isomers of C15H24FN3O2 (gas phase, 298.15 K, ±1.3 kJ/mol)**

isomer	enthalpy above the lowest of these (kJ/mol)
C[C@H](CO)O[C@@H]1c2c(cnnc2N(C)C)[C@H]1C(C)(C)CF	0
C[C@H](CO)O[C@H]1c2c(cnnc2N(C)C)[C@@H]1C(C)(C)CF	4
C[C@H](CO)O[C@@H]1c2c(cnnc2N(C)C)[C@@H]1C(C)(C)CF	7
C[C@H](CO)O[C@H]1c2c(cnnc2N(C)C)[C@H]1C(C)(C)CF	16